Electron affinities of radicals (computed, isolated molecules, 298.15 K, ±0.5 kcal/mol)

{"radical": "[CH2]C(=O)C1CCC(C(N)=O)C1", "anion": "[CH2-]C(=O)C1CCC(C(N)=O)C1", "electron_affinity_kcal_per_mol": 59.4}
{"radical": "CC(=O)[C]1CCC(C(N)=O)C1", "anion": "CC(=O)[C-]1CCC(C(N)=O)C1", "electron_affinity_kcal_per_mol": 46.9}
{"radical": "CC(=O)C1CC[C](C(N)=O)C1", "anion": "CC(=O)C1CC[C-](C(N)=O)C1", "electron_affinity_kcal_per_mol": 36.1}
{"radical": "CC(=O)C1CCC(C([NH])=O)C1", "anion": "CC(=O)C1CCC(C([NH-])=O)C1", "electron_affinity_kcal_per_mol": 69.5}
{"radical": "[NH]C(=O)c1ccnc(Br)c1", "anion": "[NH-]C(=O)c1ccnc(Br)c1", "electron_affinity_kcal_per_mol": 82.8}
{"radical": "[CH2]C(=O)C(=O)CC(=O)c1ccc(C)cc1", "anion": "[CH2-]C(=O)C(=O)CC(=O)c1ccc(C)cc1", "electron_affinity_kcal_per_mol": 62.3}
{"radical": "CC(=O)C(=O)[CH]C(=O)c1ccc(C)cc1", "anion": "CC(=O)C(=O)[CH-]C(=O)c1ccc(C)cc1", "electron_affinity_kcal_per_mol": 74.8}
{"radical": "[CH2]C(=O)Oc1ccc2cc(C(=O)O)oc2c1", "anion": "[CH2-]C(=O)Oc1ccc2cc(C(=O)O)oc2c1", "electron_affinity_kcal_per_mol": 58.6}
{"radical": "CC(=O)Oc1ccc2cc(C([O])=O)oc2c1", "anion": "CC(=O)Oc1ccc2cc(C(=O)[O-])oc2c1", "electron_affinity_kcal_per_mol": 90.9}
{"radical": "CCCOC(=O)[CH]C(=O)O", "anion": "CCCOC(=O)[CH-]C(=O)O", "electron_affinity_kcal_per_mol": 71.4}
{"radical": "CCCOC(=O)CC([O])=O", "anion": "CCCOC(=O)CC(=O)[O-]", "electron_affinity_kcal_per_mol": 89.1}
{"radical": "[O]C(=O)n1ccnc1", "anion": "O=C([O-])n1ccnc1", "electron_affinity_kcal_per_mol": 103.7}
{"radical": "N[CH]S(=O)(=O)NCC(F)(F)F", "anion": "N[CH-]S(=O)(=O)NCC(F)(F)F", "electron_affinity_kcal_per_mol": 42.7}
{"radical": "NCS(=O)(=O)[N]CC(F)(F)F", "anion": "NCS(=O)(=O)[N-]CC(F)(F)F", "electron_affinity_kcal_per_mol": 82.9}
{"radical": "[C]#CCC(N)CS(C)(=O)=O", "anion": "[C-]#CCC(N)CS(C)(=O)=O", "electron_affinity_kcal_per_mol": 82.7}
{"radical": "C#CCC([NH])CS(C)(=O)=O", "anion": "C#CCC([NH-])CS(C)(=O)=O", "electron_affinity_kcal_per_mol": 44.4}
{"radical": "C#CCC(N)[CH]S(C)(=O)=O", "anion": "C#CCC(N)[CH-]S(C)(=O)=O", "electron_affinity_kcal_per_mol": 54.4}
{"radical": "C#CCC(N)CS([CH2])(=O)=O", "anion": "C#CCC(N)CS([CH2-])(=O)=O", "electron_affinity_kcal_per_mol": 56.5}